Bond dissociation enthalpies (calculated, gas phase, 298.15 K, machine-learned potential, ±1.8 kJ/mol)

C[Si](C)(C)CC(=N)N

bond: radicals formed; bond dissociation enthalpy (kJ/mol)
C-H: [CH2][Si](C)(C)CC(=N)N + [H] (hydrogen atom); 424
N-H: C[Si](C)(C)CC([NH])=N + [H] (hydrogen atom); 421
N-H: C[Si](C)(C)CC(=[N])N + [H] (hydrogen atom); 404
C-N: C[Si](C)(C)C[C]=N + [NH2] (amino radical); 402
C-H: C[Si](C)(C)[CH]C(=N)N + [H] (hydrogen atom); 400
C-Si: [CH3] (methyl radical) + C[Si](C)CC(=N)N; 389
C-C: [CH2][Si](C)(C)C + N=[C]N; 376
C-Si: C[Si](C)C + [CH2]C(=N)N; 362

N#CCCC(=N)N

C-C: [C]#N + [CH2]CC(=N)N; 507
N-H: N#CCCC([NH])=N + [H] (hydrogen atom); 424
N-H: [N]=C(N)CCC#N + [H] (hydrogen atom); 405
C-N: N#CCC[C]=N + [NH2] (amino radical); 405
C-H: N#CC[CH]C(=N)N + [H] (hydrogen atom); 394
C-H: N#C[CH]CC(=N)N + [H] (hydrogen atom); 392
C-C: [CH2]CC#N + N=[C]N; 381
C-C: [CH2]C#N + [CH2]C(=N)N; 321

N=C(N)CB(O)O

B-O: N=C(N)C[B]O + [OH] (hydroxyl radical); 632
O-H: N=C(N)CB([O])O + [H] (hydrogen atom); 487
C-B: [CH2]C(=N)N + O[B]O; 421
N-H: [NH]C(=N)CB(O)O + [H] (hydrogen atom); 416
N-H: [N]=C(N)CB(O)O + [H] (hydrogen atom); 400
C-N: N=[C]CB(O)O + [NH2] (amino radical); 398
C-H: N=C(N)[CH]B(O)O + [H] (hydrogen atom); 388
C-C: N=[C]N + [CH2]B(O)O; 373

N=C(N)CC(=O)O

O-H: N=C(N)CC([O])=O + [H] (hydrogen atom); 470
C-O: N=C(N)C[C]=O + [OH] (hydroxyl radical); 464
N-H: [NH]C(=N)CC(=O)O + [H] (hydrogen atom); 430
C-N: N=[C]CC(=O)O + [NH2] (amino radical); 418
N-H: [N]=C(N)CC(=O)O + [H] (hydrogen atom); 408
C-H: N=C(N)[CH]C(=O)O + [H] (hydrogen atom); 377
C-C: [CH2]C(=N)N + O=[C]O; 365
C-C: N=[C]N + [CH2]C(=O)O; 365

N=C(N)CC1CCC1

N-H: [NH]C(=N)CC1CCC1 + [H] (hydrogen atom); 421
C-H: N=C(N)CC1[CH]CC1 + [H] (hydrogen atom); 420
C-H: N=C(N)CC1C[CH]C1 + [H] (hydrogen atom); 419
C-H: N=C(N)C[C]1CCC1 + [H] (hydrogen atom); 411
C-N: N=[C]CC1CCC1 + [NH2] (amino radical); 402
N-H: [N]=C(N)CC1CCC1 + [H] (hydrogen atom); 401
C-H: N=C(N)[CH]C1CCC1 + [H] (hydrogen atom); 385
C-C: N=[C]N + [CH2]C1CCC1; 372
C-C: [CH2]C(=N)N + [CH]1CCC1; 350

N=C(N)CCCO

O-H: N=C(N)CCC[O] + [H] (hydrogen atom); 445
N-H: [NH]C(=N)CCCO + [H] (hydrogen atom); 419
C-H: N=C(N)C[CH]CO + [H] (hydrogen atom); 410
C-N: N=[C]CCCO + [NH2] (amino radical); 406
N-H: [N]=C(N)CCCO + [H] (hydrogen atom); 402
C-O: [CH2]CCC(=N)N + [OH] (hydroxyl radical); 401
C-H: N=C(N)[CH]CCO + [H] (hydrogen atom); 385
C-C: N=[C]N + [CH2]CCO; 382
C-H: N=C(N)CC[CH]O + [H] (hydrogen atom); 380
C-C: [CH2]CC(=N)N + [CH2]O; 368
C-C: [CH2]C(=N)N + [CH2]CO; 353

N=C(N)CCN

N-H: [NH]C(=N)CCN + [H] (hydrogen atom); 424
N-H: [NH]CCC(=N)N + [H] (hydrogen atom); 418
C-N: N=[C]CCN + [NH2] (amino radical); 406
N-H: [N]=C(N)CCN + [H] (hydrogen atom); 399
C-H: N=C(N)C[CH]N + [H] (hydrogen atom); 388
C-H: N=C(N)[CH]CN + [H] (hydrogen atom); 388
C-C: N=[C]N + [CH2]CN; 384
C-N: [CH2]CC(=N)N + [NH2] (amino radical); 366
C-C: [CH2]C(=N)N + [CH2]N; 324

N=C(N)CCl

N-H: [NH]C(=N)CCl + [H] (hydrogen atom); 420
C-N: N=[C]CCl + [NH2] (amino radical); 415
N-H: [N]=C(N)CCl + [H] (hydrogen atom); 404
C-H: N=C(N)[CH]Cl + [H] (hydrogen atom); 377
C-C: N=[C]N + [CH2]Cl; 365
C-Cl: [CH2]C(=N)N + [Cl] (chlorine atom); 320